Bond strengths, calculated (isolated molecules, 298.15 K, ±0.019 eV):

NC(=O)CBC1CCC1

bond: radicals formed, bond dissociation enthalpy (eV)
C-N: [NH2] (amino radical) + O=[C]CBC1CCC1, 4.247
C-C: N[C]=O + [CH2]BC1CCC1, 3.545
C-B: [CH2]C(N)=O + [BH]C1CCC1, 4.391
C-B: [BH]CC(N)=O + [CH]1CCC1, 4.471
N-H: [NH]C(=O)CBC1CCC1 + [H] (hydrogen atom), 4.816
C-H: NC(=O)[CH]BC1CCC1 + [H] (hydrogen atom), 4.007
B-H: NC(=O)C[B]C1CCC1 + [H] (hydrogen atom), 4.483
C-H: NC(=O)CB[C]1CCC1 + [H] (hydrogen atom), 3.734
C-H: NC(=O)CBC1[CH]CC1 + [H] (hydrogen atom), 4.289
C-H: NC(=O)CBC1C[CH]C1 + [H] (hydrogen atom), 4.306

CC(CBr)CC#N

C-C: [CH3] (methyl radical) + N#CC[CH]CBr, 3.824
C-C: C[CH]CC#N + [CH2]Br, 3.911
C-Br: [CH2]C(C)CC#N + [Br] (bromine atom), 3.110
C-C: C[CH]CBr + [CH2]C#N, 3.438
C-C: [CH2]C(C)CBr + [C]#N, 5.277
C-H: [CH2]C(CBr)CC#N + [H] (hydrogen atom), 4.434
C-H: C[C](CBr)CC#N + [H] (hydrogen atom), 4.117
C-H: CC([CH]Br)CC#N + [H] (hydrogen atom), 4.314
C-H: CC([CH]C#N)CBr + [H] (hydrogen atom), 4.085

ClC1C=CCCC1

C-Cl: [Cl] (chlorine atom) + [CH]1C=CCCC1, 3.046
C-H: Cl[C]1C=CCCC1 + [H] (hydrogen atom), 3.603
C-H: ClC1[C]=CCCC1 + [H] (hydrogen atom), 4.820
C-H: ClC1C=[C]CCC1 + [H] (hydrogen atom), 4.745
C-H: ClC1C=C[CH]CC1 + [H] (hydrogen atom), 3.624
C-H: ClC1C=CC[CH]C1 + [H] (hydrogen atom), 4.304
C-H: ClC1[CH]CCC=C1 + [H] (hydrogen atom), 4.247

COC(Br)CCCl

C-O: [CH3] (methyl radical) + [O]C(Br)CCCl, 3.703
C-O: C[O] (methoxy radical) + ClCC[CH]Br, 3.884
C-Br: CO[CH]CCCl + [Br] (bromine atom), 3.056
C-C: CO[CH]Br + [CH2]CCl, 3.890
C-C: [CH2]C(Br)OC + [CH2]Cl, 3.786
C-Cl: [CH2]CC(Br)OC + [Cl] (chlorine atom), 3.696
C-H: [CH2]OC(Br)CCCl + [H] (hydrogen atom), 4.285
C-H: CO[C](Br)CCCl + [H] (hydrogen atom), 4.206
C-H: COC(Br)[CH]CCl + [H] (hydrogen atom), 4.248
C-H: COC(Br)C[CH]Cl + [H] (hydrogen atom), 4.254

CC#CC=C=CSC

C-C: [CH3] (methyl radical) + [C]#CC=C=CSC, 5.342
C-C: [C]#CC + [CH]=C=CSC, 4.802
C-S: [CH]=C=CC#CC + C[S], 2.565
C-S: CC#CC=C=C[S] + [CH3] (methyl radical), 3.022
C-H: [CH2]C#CC=C=CSC + [H] (hydrogen atom), 3.809
C-H: CC#C[C]=C=CSC + [H] (hydrogen atom), 3.388
C-H: CC#CC=C=[C]SC + [H] (hydrogen atom), 3.613
C-H: [CH2]SC=C=CC#CC + [H] (hydrogen atom), 4.101

NC1CCN(CO)CC1

C-N: [NH2] (amino radical) + OCN1CC[CH]CC1, 3.762
C-N: NC1CC[N]CC1 + [CH2]O, 3.588
C-O: [CH2]N1CCC(N)CC1 + [OH] (hydroxyl radical), 3.915
N-H: [NH]C1CCN(CO)CC1 + [H] (hydrogen atom), 4.361
C-H: N[C]1CCN(CO)CC1 + [H] (hydrogen atom), 3.997
C-H: NC1[CH]CN(CO)CC1 + [H] (hydrogen atom), 4.372
C-H: NC1C[CH]N(CO)CC1 + [H] (hydrogen atom), 3.970
C-H: NC1CCN([CH]O)CC1 + [H] (hydrogen atom), 4.109
O-H: NC1CCN(C[O])CC1 + [H] (hydrogen atom), 4.545

NC=CC=CC=O

C-N: [NH2] (amino radical) + [CH]=CC=CC=O, 4.596
C-C: [CH]=CN + [CH]=CC=O, 5.311
C-C: [CH]=CC=CN + [CH]=O (formyl radical), 4.388
N-H: [NH]C=CC=CC=O + [H] (hydrogen atom), 3.609
C-H: N[C]=CC=CC=O + [H] (hydrogen atom), 4.693
C-H: NC=[C]C=CC=O + [H] (hydrogen atom), 4.548
C-H: NC=C[C]=CC=O + [H] (hydrogen atom), 4.400
C-H: NC=CC=[C]C=O + [H] (hydrogen atom), 4.917
C-H: NC=CC=C[C]=O + [H] (hydrogen atom), 3.896

Clc1ccccn1 (2-chloropyridine)

C-Cl: [Cl] (chlorine atom) + [c]1ccccn1, 4.026
C-H: Clc1[c]cccn1 + [H] (hydrogen atom), 4.964
C-H: Clc1c[c]ccn1 + [H] (hydrogen atom), 4.880
C-H: Clc1cc[c]cn1 + [H] (hydrogen atom), 4.955
C-H: Clc1ccc[c]n1 + [H] (hydrogen atom), 4.698